**Electron affinities of radicals (calculated, gas phase, 298.15 K, machine-learned potential, ±0.5 kcal/mol)**

radical: anion, electron affinity (kcal/mol)
N#CCC=CC(=O)[CH]C1CC1: N#CCC=CC(=O)[CH-]C1CC1, 50.8
N#C[CH]C=CC(=O)CC1CC1: N#C[CH-]C=CC(=O)CC1CC1, 61.3